A molecule relaxed and distorted, calculated positions (Å). Atoms in the order of the SMILES, hydrogens last

N#Cc1ccc(/N=C\C=C/C2CCC2)cc1

Relaxed:
atom,x (Å),y (Å),z (Å)
N1,-3.75,5.02,-3.34
C2,-3.28,4.37,-2.51
C3,-2.68,3.55,-1.49
C4,-3.10,2.23,-1.33
C5,-2.52,1.44,-0.35
C6,-1.52,1.96,0.48
N7,-0.96,1.20,1.52
C8,-0.18,0.22,1.26
C9,0.30,-0.19,-0.05
C10,1.11,-1.24,-0.27
C11,1.67,-2.20,0.72
C12,3.19,-2.49,0.66
C13,2.88,-3.97,0.97
C14,1.44,-3.71,0.47
C15,-1.12,3.29,0.32
C16,-1.69,4.08,-0.66
H17,-3.87,1.83,-1.96
H18,-2.83,0.41,-0.21
H19,0.18,-0.33,2.12
H20,-0.02,0.40,-0.90
H21,1.40,-1.44,-1.30
H22,1.38,-1.95,1.74
H23,3.56,-2.37,-0.36
H24,3.83,-1.93,1.34
H25,3.47,-4.73,0.46
H26,2.90,-4.16,2.04
H27,0.61,-4.19,1.00
H28,1.35,-3.91,-0.59
H29,-0.37,3.70,0.98
H30,-1.38,5.10,-0.79

6.14 eV higher:
atom,x (Å),y (Å),z (Å)
N1,-3.82,4.93,-3.35
C2,-3.32,4.38,-2.51
C3,-2.74,3.59,-1.54
C4,-3.15,2.19,-1.38
C5,-2.52,1.44,-0.28
C6,-1.50,1.93,0.42
N7,-0.99,1.23,1.43
C8,-0.12,0.18,1.42
C9,0.36,-0.27,-0.07
C10,1.16,-1.15,-0.14
C11,1.55,-2.29,0.61
C12,3.07,-2.50,0.76
C13,2.86,-4.02,1.00
C14,1.32,-3.63,0.39
C15,-1.14,3.34,0.35
C16,-1.71,4.11,-0.70
H17,-3.99,1.82,-1.93
H18,-2.72,0.48,-0.18
H19,0.25,-0.39,2.08
H20,0.02,0.36,-0.79
H21,1.41,-1.49,-1.33
H22,1.38,-1.88,1.69
H23,3.58,-2.41,-0.41
H24,3.88,-2.01,1.39
H25,3.51,-4.72,0.49
H26,3.02,-4.19,2.03
H27,0.66,-4.25,1.03
H28,1.32,-3.98,-0.63
H29,-0.38,3.66,1.04
H30,-1.41,5.13,-0.67